## Conformers, calculated (gas phase, atoms numbered as in the SMILES, hydrogens last, ±0.4 kJ/mol)

### CCc1cncc(C)c1

conformer: shape; energy above the lowest (kJ/mol)
1: C1-C2-C3-C4 97°; 0.0
2: C1-C2-C3-C4 98°; 0.1
3: C1-C2-C3-C4 -90°; 0.4

### CCc1cncc(C2CC2)c1

conformer: shape | energy above the lowest (kJ/mol)
1: C1-C2-C3-C4 91°; C6-C7-C8-C9 -144° | 0.0
2: C1-C2-C3-C4 -96°; C6-C7-C8-C9 132° | 4.2
3: C1-C2-C3-C4 -91°; C6-C7-C8-C9 -56° | 4.3
4: C1-C2-C3-C4 -91°; C6-C7-C8-C9 127° | 4.3
5: C1-C2-C3-C4 147°; C6-C7-C8-C9 -54° | 7.4

### CCc1cncc(CC)c1

1: C1-C2-C3-C4 -96°; C6-C7-C8-C9 -98° | 0.0
2: C1-C2-C3-C4 91°; C6-C7-C8-C9 91° | 0.1
3: C1-C2-C3-C4 -90°; C6-C7-C8-C9 91° | 0.2
4: C1-C2-C3-C4 -87°; C6-C7-C8-C9 107° | 0.3
5: C1-C2-C3-C4 -168°; C6-C7-C8-C9 91° | 3.5

### CCc1cncc(SC)c1

1: C1-C2-C3-C4 -94°; C6-C7-S8-C9 -1° | 0.0
2: C1-C2-C3-C4 -94°; C6-C7-S8-C9 -87° | 3.3
3: C1-C2-C3-C4 -92°; C6-C7-S8-C9 122° | 3.6
4: C1-C2-C3-C4 -89°; C6-C7-S8-C9 -124° | 3.7

### CCc1cncc([N+](=O)[O-])c1

1: C1-C2-C3-C4 -91°; C6-C7-N8-O9 179° | 0.0
2: C1-C2-C3-C4 -1°; C6-C7-N8-O9 0° | 3.8

### CN(C)c1cncc(-c2ccccc2)c1

1: C1-N2-C4-C5 17°; C7-C8-C9-C10 -39° | 0.0
2: C1-N2-C4-C5 163°; C7-C8-C9-C10 41° | 0.2
3: C1-N2-C4-C5 -43°; C7-C8-C9-C10 -141° | 1.4